# Isomers, computed (gas phase, 298.15 K)

## C6H11F (±1.4 kJ/mol)

{"isomer": "FC1CCCCC1", "relative_enthalpy_kj_per_mol": 0.0}
{"isomer": "C[C@H]1CCC[C@H]1F", "relative_enthalpy_kj_per_mol": 18.3}
{"isomer": "C=C(C)C[C@H](C)F", "relative_enthalpy_kj_per_mol": 67.2}
{"isomer": "C=CCC[C@H](C)F", "relative_enthalpy_kj_per_mol": 78.6}

## C15H23N3 (±3 kJ/mol)

{"isomer": "CC(C)(C)[C@H]1C[C@@H](Nc2ncccn2)[C@H]2CC[C@H]21", "relative_enthalpy_kj_per_mol": 0.0}
{"isomer": "c1cc2c(cn1)N(CCC[C@H]1CCCCN1)CC2", "relative_enthalpy_kj_per_mol": 0.8}
{"isomer": "c1cnc2c(c1)CN[C@H](C[C@H]1CCNC1)CCC2", "relative_enthalpy_kj_per_mol": 24.2}
{"isomer": "C[C@H](C1CCNCC1)[C@H]1CCCc2cnncc21", "relative_enthalpy_kj_per_mol": 53.1}
{"isomer": "C[C@H]1C[C@H]2CCCC[C@@]2(NCc2ccnnc2)C1", "relative_enthalpy_kj_per_mol": 62.6}
{"isomer": "c1cnnc(CC[C@H]2CCN[C@H]3CCC[C@H]3C2)c1", "relative_enthalpy_kj_per_mol": 75.2}
{"isomer": "c1cnnc(CN[C@]23CCCCCC[C@H]2CC3)c1", "relative_enthalpy_kj_per_mol": 158.0}

## C6H9NO (±0.8 kJ/mol)

{"isomer": "C[C@H](C#N)C[C@@H]1CO1", "relative_enthalpy_kj_per_mol": 0.0}
{"isomer": "C[C@H](C#N)C[C@H]1CO1", "relative_enthalpy_kj_per_mol": 1.9}

## C7H11NO2 (±1.9 kJ/mol)

{"isomer": "CCCOC(=O)CCC#N", "relative_enthalpy_kj_per_mol": 0.0}
{"isomer": "CC(=O)N/C=C/C=C/CO", "relative_enthalpy_kj_per_mol": 72.7}
{"isomer": "C=C(/C=C/COC)C(N)=O", "relative_enthalpy_kj_per_mol": 119.5}
{"isomer": "C=CC/C=N/C(=O)CCO", "relative_enthalpy_kj_per_mol": 120.8}
{"isomer": "C=CCCOC(=N)CC=O", "relative_enthalpy_kj_per_mol": 134.9}
{"isomer": "COC(=O)/C=N/CC1CC1", "relative_enthalpy_kj_per_mol": 160.0}

## C10H11NO2S (±1 kJ/mol)

{"isomer": "CS/C=C(\\C)c1ccc([N+](=O)[O-])cc1", "relative_enthalpy_kj_per_mol": 0.0}
{"isomer": "CS/C=C(/C)c1ccc([N+](=O)[O-])cc1", "relative_enthalpy_kj_per_mol": 5.7}

## C8H12O2 (±1.9 kJ/mol)

{"isomer": "C=CC[C@H](C=C)OC(C)=O", "relative_enthalpy_kj_per_mol": 0.0}
{"isomer": "CC#CC[C@H](C)OC(C)=O", "relative_enthalpy_kj_per_mol": 17.6}
{"isomer": "C#CCC(C)(C)OC(C)=O", "relative_enthalpy_kj_per_mol": 26.2}
{"isomer": "C#CC(C)(C)COC(C)=O", "relative_enthalpy_kj_per_mol": 38.4}
{"isomer": "C#CCC(C)(C)C(=O)OC", "relative_enthalpy_kj_per_mol": 48.2}
{"isomer": "C#CC(C)(C)CC(=O)OC", "relative_enthalpy_kj_per_mol": 53.5}

## C6H10F3NO2 (±0.9 kJ/mol)

{"isomer": "N[C@H]1COCC[C@@H]1OC(F)(F)F", "relative_enthalpy_kj_per_mol": 0.0}
{"isomer": "N[C@H]1COCC[C@H]1OC(F)(F)F", "relative_enthalpy_kj_per_mol": 1.8}

## C9H17NO2 (±0.9 kJ/mol)

{"isomer": "CO/C(CC(C)C)=N/CC(C)=O", "relative_enthalpy_kj_per_mol": 0.0}
{"isomer": "CO/C(CC(C)C)=N\\CC(C)=O", "relative_enthalpy_kj_per_mol": 16.2}